**Enthalpies of isomers, calculated (isolated molecules, 298.15 K)**

**C11H14S (±0.9 kJ/mol)**

isomer,ΔH relative to the lowest isomer listed (kJ/mol)
C=CC[C@@H]1CC[C@@H]1c1cccs1,4
C=CC[C@@H]1CC[C@H]1c1cccs1,0

**C5H7NO4 (±1.9 kJ/mol)**

isomer,ΔH relative to the lowest isomer listed (kJ/mol)
O=C(/C=C\C[N+](=O)[O-])CO,367
COC(=O)C(=O)CC(N)=O,0
CC(=O)N/C=C\C(=O)OO,208
NC(=O)/C(O)=C/C(=O)CO,2

**C7H12N2O3 (±2 kJ/mol)**

isomer,ΔH relative to the lowest isomer listed (kJ/mol)
CC(=O)O[C@@H]1CC(=O)N(CN)C1,13
CC(=O)N[C@@H]1CC(=O)N(CO)C1,4
COC(=O)[C@@H]1CC(=O)N(CN)C1,31
CC(=O)ON1C[C@@H](CN)CC1=O,172
CO[C@@H]1CC(=O)N(NC(C)=O)C1,137
CC(=O)NN1C[C@@H](CO)CC1=O,88
CC(C)N1C[C@@H]([N+](=O)[O-])CC1=O,284
CN(C)[C@@H]1CC(=O)N(C(=O)O)C1,0

**C10H10N2 (±2 kJ/mol)**

isomer,ΔH relative to the lowest isomer listed (kJ/mol)
C#C[C@@H]1N[C@H]1c1ccc(N)cc1,203
N#C/C=C/Cc1ccc(N)cc1,0